## Computed bonds broken and formed (isolated molecules, 298.15 K, bond dissociation enthalpies in kJ/mol, ±3 kJ/mol)

CCc1cccc(C(=O)NCc2ccccc2)c1 + chloromethane (CCl) → methane (C) + CCc1cccc(C(=O)NC(Cl)c2ccccc2)c1: ΔH -23 kJ/mol
  broken: H-C in CCc1cccc(C(=O)NCc2ccccc2)c1 343, C-Cl in chloromethane (CCl) 350
  formed: H-C in methane (C) 438, C-Cl in CCc1cccc(C(=O)NC(Cl)c2ccccc2)c1 278